Proton affinities of CCC(C(C)=O)C(=O)NCCc1ccccc1, calculated (gas phase, 298.15 K, machine-learned potential, ±0.03 eV)

| ion formed | atom | proton affinity (eV) |
| --- | --- | --- |
| CCC(C(C)=O)C(=[OH+])NCCc1ccccc1 | O | 9.791 |